## Calculated bond lengths and angles (isolated molecules, atoms numbered as in the SMILES, hydrogens last)

### COC(=O)[C@H]1Cc2cnnnc2[C@H]2CCC[C@@H](S)[C@@H]12

bond: length (Å)
C1-O2: 1.434
O2-C3: 1.344
C3=O4: 1.203
C3-C5: 1.514
C5-C6: 1.530
C6-C7: 1.498
C7:C8: 1.383
C8:N9: 1.335
N9:N10: 1.321
N10:N11: 1.322
N11:C12: 1.338
C12-C13: 1.509
C13-C14: 1.528
C14-C15: 1.523
C15-C16: 1.524
C16-C17: 1.530
C17-S18: 1.827
C17-C19: 1.539
C19-C5: 1.541
C12:C7: 1.390
C19-C13: 1.534
C1-H20: 1.087
C1-H21: 1.083
C1-H22: 1.086
C5-H23: 1.094
C6-H24: 1.088
C6-H25: 1.092
C8-H26: 1.083
C13-H27: 1.097
C14-H28: 1.093
C14-H29: 1.087
C15-H30: 1.092
C15-H31: 1.090
C16-H32: 1.095
C16-H33: 1.089
C17-H34: 1.093
S18-H35: 1.337
C19-H36: 1.094

angle: value (degrees)
C1-O2-C3: 114.4
O2-C3-O4: 123.3
O2-C3-C5: 110.9
O4-C3-C5: 125.9
C3-C5-C6: 110.4
C3-C5-C19: 111.0
C6-C5-C19: 115.3
C5-C6-C7: 113.8
C6-C7-C8: 121.9
C6-C7-C12: 123.7
C8-C7-C12: 114.3
C7-C8-N9: 123.2
C8-N9-N10: 119.2
N9-N10-N11: 121.1

### COC(=O)[C@H]1Cc2cnnnc2[C@@H]2CCC[C@H](S)[C@@H]21

bond: length (Å)
C1-O2: 1.432
O2-C3: 1.337
C3=O4: 1.207
C3-C5: 1.512
C5-C6: 1.533
C6-C7: 1.498
C7:C8: 1.385
C8:N9: 1.332
N9:N10: 1.325
N10:N11: 1.317
N11:C12: 1.341
C12-C13: 1.499
C13-C14: 1.538
C14-C15: 1.522
C15-C16: 1.526
C16-C17: 1.524
C17-S18: 1.821
C17-C19: 1.539
C19-C5: 1.544
C12:C7: 1.385
C19-C13: 1.543
C1-H20: 1.086
C1-H21: 1.087
C1-H22: 1.083
C5-H23: 1.089
C6-H24: 1.091
C6-H25: 1.092
C8-H26: 1.083
C13-H27: 1.094
C14-H28: 1.090
C14-H29: 1.093
C15-H30: 1.094
C15-H31: 1.090
C16-H32: 1.094
C16-H33: 1.089
C17-H34: 1.095
S18-H35: 1.338
C19-H36: 1.095

angle: value (degrees)
C1-O2-C3: 114.7
O2-C3-O4: 123.7
O2-C3-C5: 112.3
O4-C3-C5: 124.0
C3-C5-C6: 109.8
C3-C5-C19: 114.5
C6-C5-C19: 108.9
C5-C6-C7: 112.4
C6-C7-C8: 123.3
C6-C7-C12: 122.3
C8-C7-C12: 114.4
C7-C8-N9: 123.0
C8-N9-N10: 119.3
N9-N10-N11: 121.2

### COC(=O)[C@H]1Cc2conc2[C@H]2CC[C@@](C)(SC)N[C@@H]12

bond: length (Å)
C1-O2: 1.434
O2-C3: 1.341
C3=O4: 1.207
C3-C5: 1.508
C5-C6: 1.532
C6-C7: 1.493
C7:C8: 1.353
C8:O9: 1.345
O9:N10: 1.394
N10:C11: 1.307
C11-C12: 1.498
C12-C13: 1.528
C13-C14: 1.526
C14-C15: 1.528
C15-C16: 1.530
C15-S17: 1.825
S17-C18: 1.802
C15-N19: 1.462
N19-C20: 1.455
C20-C5: 1.545
C11:C7: 1.423
C20-C12: 1.532
C1-H21: 1.083
C1-H22: 1.086
C1-H23: 1.087
C5-H24: 1.091
C6-H25: 1.090
C6-H26: 1.089
C8-H27: 1.076
C12-H28: 1.094
C13-H29: 1.092
C13-H30: 1.089
C14-H31: 1.090
C14-H32: 1.090
C16-H33: 1.089
C16-H34: 1.090
C16-H35: 1.089
C18-H36: 1.088
C18-H37: 1.087
C18-H38: 1.087
N19-H39: 1.014
C20-H40: 1.100

angle: value (degrees)
C1-O2-C3: 114.5
O2-C3-O4: 123.3
O2-C3-C5: 111.7
O4-C3-C5: 124.9
C3-C5-C6: 111.0
C3-C5-C20: 108.5
C6-C5-C20: 111.7
C5-C6-C7: 109.1
C6-C7-C8: 133.5
C6-C7-C11: 123.6
C8-C7-C11: 102.9
C7-C8-O9: 110.7
C8-O9-N10: 108.6
O9-N10-C11: 105.5

### COC(=O)[C@H]1Cc2sccc2[C@H]1F

bond: length (Å)
C1-O2: 1.432
O2-C3: 1.341
C3=O4: 1.202
C3-C5: 1.508
C5-C6: 1.542
C6-C7: 1.497
C7:S8: 1.705
S8:C9: 1.725
C9:C10: 1.366
C10:C11: 1.421
C11-C12: 1.490
C12-F13: 1.400
C12-C5: 1.545
C11:C7: 1.364
C1-H14: 1.087
C1-H15: 1.087
C1-H16: 1.083
C5-H17: 1.091
C6-H18: 1.088
C6-H19: 1.089
C9-H20: 1.077
C10-H21: 1.079
C12-H22: 1.087

angle: value (degrees)
C1-O2-C3: 114.4
O2-C3-O4: 124.0
O2-C3-C5: 110.4
O4-C3-C5: 125.6
C3-C5-C6: 114.4
C3-C5-C12: 111.6
C6-C5-C12: 107.1
C5-C6-C7: 100.7
C6-C7-S8: 134.6
C6-C7-C11: 113.7
S8-C7-C11: 111.7
C7-S8-C9: 91.3
S8-C9-C10: 112.5
C9-C10-C11: 110.9

### COC(=O)[C@H]1Cc2sccc2[C@@H]1F

bond: length (Å)
C1-O2: 1.433
O2-C3: 1.342
C3=O4: 1.203
C3-C5: 1.516
C5-C6: 1.543
C6-C7: 1.496
C7:S8: 1.705
S8:C9: 1.726
C9:C10: 1.366
C10:C11: 1.422
C11-C12: 1.490
C12-F13: 1.398
C12-C5: 1.548
C11:C7: 1.363
C1-H14: 1.083
C1-H15: 1.086
C1-H16: 1.087
C5-H17: 1.089
C6-H18: 1.090
C6-H19: 1.087
C9-H20: 1.077
C10-H21: 1.079
C12-H22: 1.087

angle: value (degrees)
C1-O2-C3: 114.5
O2-C3-O4: 123.5
O2-C3-C5: 110.6
O4-C3-C5: 125.9
C3-C5-C6: 111.0
C3-C5-C12: 110.2
C6-C5-C12: 107.0
C5-C6-C7: 101.2
C6-C7-S8: 134.4
C6-C7-C11: 113.8
S8-C7-C11: 111.8
C7-S8-C9: 91.3
S8-C9-C10: 112.5
C9-C10-C11: 110.9

### COC(=O)[C@H]1N(C(=O)c2cscn2)C[C@H](F)CC[C@@]1(F)OC

bond: length (Å)
C1-O2: 1.433
O2-C3: 1.337
C3=O4: 1.200
C3-C5: 1.531
C5-N6: 1.461
N6-C7: 1.366
C7=O8: 1.223
C7-C9: 1.491
C9:C10: 1.367
C10:S11: 1.702
S11:C12: 1.720
C12:N13: 1.300
N6-C14: 1.461
C14-C15: 1.517
C15-F16: 1.395
C15-C17: 1.509
C17-C18: 1.524
C18-C19: 1.524
C19-F20: 1.399
C19-O21: 1.377
O21-C22: 1.432
C19-C5: 1.549
N13:C9: 1.375
C1-H23: 1.087
C1-H24: 1.087
C1-H25: 1.084
C5-H26: 1.092
C10-H27: 1.076
C12-H28: 1.078
C14-H29: 1.084
C14-H30: 1.088
C15-H31: 1.090
C17-H32: 1.090
C17-H33: 1.090
C18-H34: 1.089
C18-H35: 1.088
C22-H36: 1.087
C22-H37: 1.085
C22-H38: 1.087

angle: value (degrees)
C1-O2-C3: 113.9
O2-C3-O4: 124.3
O2-C3-C5: 112.0
O4-C3-C5: 123.6
C3-C5-N6: 111.3
C3-C5-C19: 108.3
N6-C5-C19: 113.5
C5-N6-C7: 114.2
C5-N6-C14: 121.1
C7-N6-C14: 121.6
N6-C7-O8: 121.6
N6-C7-C9: 119.3
O8-C7-C9: 119.1
C7-C9-C10: 121.1